## Geometry of N#CN1CN[C@H](CNc2cccc3cccnc23)C1, C14H15N5 (calculated, isolated molecules, Å, at the energy minimum)

34
N#CN1CN[C@H](CNc2cccc3cccnc23)C1 C14H15N5
C 2.306 0.962 2.206
C -0.924 -4.021 -1.438
H 1.559 4.968 1.926
H 1.291 -1.806 -0.556
C -1.115 3.868 0.161
C 0.134 2.079 0.857
N -1.121 -2.946 -2.457
H -0.615 -0.892 -2.322
C 1.077 2.905 1.507
H -1.987 4.228 -0.371
H 3.139 0.508 2.726
C -0.148 -1.866 -2.194
H -0.426 5.843 0.699
C -2.385 -2.583 -2.697
C 0.294 0.652 0.883
N -0.950 2.563 0.198
C 0.279 -2.152 -0.755
C 0.859 4.300 1.442
H -1.706 -1.835 0.023
C 1.376 0.119 1.561
H -1.822 -4.091 -0.824
N 0.222 -3.614 -0.653
N -3.489 -2.293 -2.919
N -0.645 -0.088 0.222
H -0.449 -1.906 1.249
H 2.897 2.965 2.679
H -1.436 0.439 -0.108
C 2.178 2.325 2.186
H 1.518 -0.951 1.608
H -0.743 -4.980 -1.917
C -0.686 -1.523 0.253
H 1.061 -4.007 -1.059
H 0.692 -1.954 -2.882
C -0.232 4.783 0.769

Rotational constants (GHz): 0.797, 0.200, 0.166